# Geometry, calculated (gas phase, Å, at the energy minimum)

## COC(=O)[C@@H]1c2nnoc2CNCC[C@@H]1[Si](C)(C)C, C12H21N3O3Si

40
COC(=O)[C@@H]1c2nnoc2CNCC[C@@H]1[Si](C)(C)C
C -0.6430 -2.4456 -2.2270
H 3.8894 -0.4864 2.6549
N -0.6153 -0.1538 2.5448
H -0.6614 -0.9086 3.2115
H -2.1920 0.9130 1.6601
H 0.5122 0.9241 3.9194
H -1.0807 -1.6310 0.4235
H -2.6261 -0.7028 2.1840
H -1.9884 -0.4231 -4.3230
C -1.8295 -0.1164 1.7184
H -1.2908 1.1485 -0.8004
C 1.0651 -0.0777 -3.1292
N 0.7518 3.2083 0.4424
N 0.5601 4.0650 1.3367
C 0.4913 1.9326 0.9033
H 2.6405 -1.7479 2.4416
O 0.1327 3.3729 2.5155
Si -0.5381 -0.5844 -2.3115
H -0.5291 -2.8638 -3.2291
H -1.6073 -2.7787 -1.8406
H 3.7932 -1.4242 1.1376
C -1.5556 -0.6540 0.3206
C 1.4846 -0.3625 0.5374
H -2.9280 -0.1697 -2.8561
C 0.6300 0.7577 -0.0110
H -1.1492 1.5117 3.7941
C 3.2274 -0.9757 1.9498
H 1.1078 -0.4867 -4.1402
O 2.3666 0.0538 1.4540
H 1.9283 -0.4583 -2.5816
H -1.9100 1.1259 -3.4835
C -1.9724 0.0462 -3.3381
C -0.7090 0.2402 -0.5981
H 0.1412 -2.8520 -1.5906
H 1.1598 1.0066 -3.2118
H 1.2183 1.1476 -0.8488
C 0.1120 2.0785 2.1977
O 1.4417 -1.4956 0.1257
C -0.3112 1.0903 3.2229
H -2.5167 -0.8240 -0.1753

Rotational constants (GHz): 0.492, 0.272, 0.248

## COC(=O)[C@@H]1c2nnoc2CNCC[C@H]1[Si](C)(C)C, C12H21N3O3Si

40
COC(=O)[C@@H]1c2nnoc2CNCC[C@H]1[Si](C)(C)C
H 1.8099 -2.3471 0.0790
H -2.2592 1.7476 1.4264
C -2.5140 0.7517 1.7897
C 0.5011 1.5752 0.0564
H 3.1854 1.7669 -3.5824
N 0.3788 3.5202 1.0220
H -0.1297 -2.0708 1.5693
H -4.4024 -0.0456 -0.8067
H 3.6123 1.2226 1.0029
C 1.5573 1.6516 0.9055
O 1.7640 1.1282 -2.3077
C 2.7017 0.8267 -3.3434
H -0.5287 -1.5686 -0.7998
C 0.0227 0.4799 -0.8367
C -0.5224 -0.7484 -0.0728
C 0.3333 -1.1876 1.1229
H -2.7815 -2.9773 0.3469
C 2.6719 0.7050 1.1943
O 1.1222 -1.0186 -2.3862
Si -2.3324 -0.5350 0.4473
N -0.1776 2.7683 0.1875
H -0.7905 0.9182 -1.4260
H -3.1796 -0.7230 -1.8803
H 3.4281 0.0988 -2.9889
H 3.4904 -0.7685 0.0621
H -4.0181 -2.1397 1.2825
H -1.8773 0.5335 2.6488
H -3.5457 0.7798 2.1454
C 1.0431 0.0777 -1.8935
O 1.5310 2.8295 1.5271
H 2.2206 -1.9617 1.7600
C -2.9470 -2.1855 1.0794
H 2.6620 0.4406 2.2608
H 2.1919 0.4223 -4.2140
C 1.7832 -1.5610 0.8342
H 0.3079 -0.4208 1.9030
C -3.3381 -0.0355 -1.0477
N 2.5691 -0.4447 0.3142
H -3.0925 0.9714 -1.3881
H -2.4510 -2.4763 2.0062

Rotational constants (GHz): 0.447, 0.303, 0.263

## COC(=O)[C@@H]1c2oncc2[C@@H]1C(C)C, C10H13NO3

27
COC(=O)[C@@H]1c2oncc2[C@@H]1C(C)C
O 0.2217 1.9225 1.1080
H -2.4774 -1.6322 -1.0405
C -0.3401 3.2404 1.0543
C 2.9190 -1.3453 -0.0017
H 0.4612 3.8823 0.7085
C -2.1665 -0.5861 -1.0037
C -0.6242 0.9774 1.5338
H -2.6279 -0.0735 -1.8476
H -2.5555 -0.1485 -0.0859
C 0.0051 -0.3897 1.5295
C 1.5305 -1.1358 0.2174
C 1.5009 -0.4908 1.3845
H 3.4679 -1.8167 -0.7998
O -1.7633 1.1919 1.8629
H -0.6808 3.5428 2.0403
N 3.6183 -0.8329 0.9909
C -0.6466 -0.4917 -1.0846
H -1.1800 3.2620 0.3644
H -0.4373 -0.9721 2.3341
H -0.3440 0.5598 -1.0869
H -0.5820 -0.6656 -3.2410
H 0.9480 -1.0507 -2.4507
C -0.1351 -1.1377 -2.3668
H -0.3953 -2.1980 -2.3898
C 0.0009 -1.1686 0.1122
H -0.4157 -2.1702 0.2390
O 2.6983 -0.2729 1.9194

Rotational constants (GHz): 0.845, 0.647, 0.442

## COC(=O)[C@@H]1c2oncc2[C@H]1C(C)C, C10H13NO3

27
COC(=O)[C@@H]1c2oncc2[C@H]1C(C)C
H 0.2446 3.0684 -2.6354
H -3.1063 -0.4260 2.2999
H 0.0006 -0.9268 3.1348
C 0.0587 -0.1311 0.5129
C -0.6389 2.5210 -2.9537
H 0.2928 0.9337 0.5878
C -1.6110 -0.7800 -0.5355
C -0.1970 -0.5655 -1.0121
C 1.0906 -0.9561 1.2573
C -2.7229 -0.5812 1.3051
H 3.2304 -1.2796 1.2280
C 0.0912 0.5176 -2.0127
C 0.9930 -0.6868 2.7531
H -1.5214 3.1469 -2.8994
H 2.7483 0.3881 0.9214
H 1.1946 0.3649 2.9655
H -0.4863 2.1536 -3.9644
N -3.5774 -0.9808 0.3850
O 1.1077 0.5827 -2.6558
H 0.8592 -2.0110 1.0777
O -0.8896 1.4263 -2.0626
H 2.5623 -0.8248 -0.3428
H 1.7207 -1.2836 3.3017
C -1.4254 -0.4437 0.7424
C 2.4885 -0.6551 0.7315
H 0.3553 -1.4595 -1.2925
O -2.8622 -1.1120 -0.8371

Rotational constants (GHz): 0.756, 0.652, 0.397

## COC(=O)/C=C\N(Cc1ccccc1)c1ncc(O)[nH]1, C14H15N3O3

35
COC(=O)/C=C\N(Cc1ccccc1)c1ncc(O)[nH]1
H -0.7878 -0.6688 1.3939
C -0.4912 -0.8941 0.3772
H -2.6197 -1.5308 -1.1612
H -1.4353 1.4998 4.7956
H -0.0791 -1.3162 -2.1742
H 2.0936 -2.6002 -4.6553
C 1.5444 0.0541 2.5830
H 2.3707 0.0183 3.2757
C -2.3231 -0.4971 -1.2944
H -0.5413 2.9428 4.2966
C -0.4780 2.0115 4.8540
C 0.4011 0.8353 3.0388
N 2.8614 -1.4858 -0.9773
C -0.8627 1.3353 -0.7548
C -2.6422 1.6391 -2.3566
C -1.2398 0.0050 -0.5768
C -1.5594 2.1454 -1.6412
H -0.7452 -1.9370 0.1660
H 2.7707 -0.9061 1.2045
C 1.8017 -1.9930 -2.8899
O 1.3438 -2.3452 -4.1149
O 0.5642 1.1861 4.3319
H -0.0288 1.7283 -0.1912
C 1.5879 -1.2529 -0.8428
H -3.1789 2.2724 -3.0486
C 3.0132 -1.9597 -2.2787
N 0.9590 -0.7530 0.3019
N 0.8772 -1.5569 -1.9715
C -3.0265 0.3166 -2.1798
C 1.7707 -0.5334 1.3843
H -0.2082 2.2015 5.8866
H -1.2593 3.1753 -1.7741
H 3.9736 -2.2454 -2.6678
O -0.5618 1.1947 2.3920
H -3.8646 -0.0858 -2.7310

Rotational constants (GHz): 0.450, 0.243, 0.170

## COC(=O)/C=C/N(O)c1nnns1, C5H6N4O3S

19
COC(=O)/C=C/N(O)c1nnns1
C 0.2490 0.2424 0.2650
C 1.1481 1.8767 1.8207
C -1.3966 -2.9864 -2.7648
H -0.9275 2.6725 1.7968
N 2.0012 3.3325 3.2257
O -1.0846 1.9430 1.1698
H 1.2316 -0.2080 0.2193
N 0.8933 2.9373 2.5655
O 0.5836 -1.9921 -1.3733
H -0.6420 -2.7795 -3.5188
C -0.7676 -0.2620 -0.4447
N 3.0554 2.6584 3.0348
O -1.5898 -1.8396 -1.9293
H -1.0788 -3.8371 -2.1680
H -1.7589 0.1582 -0.4246
N 0.1591 1.3319 1.0873
S 2.7717 1.3692 1.9397
C -0.4882 -1.4408 -1.2765
H -2.3590 -3.1765 -3.2243

Rotational constants (GHz): 2.171, 0.286, 0.253